# Isomers of C6H11NO2S, computed (gas phase, 298.15 K, ±0.8 kJ/mol)

isomer: relative enthalpy (kJ/mol)
COC(=O)C/C=N\CSC: 11.7
COC(=O)C/C=N/CSC: 0.0